**Geometry and vibrations, calculated (isolated molecules, Å, at the energy minimum)**

**COP(=O)(CN(C)C)OC, C5H14NO3P**

24
COP(=O)(CN(C)C)OC
H 0.3041 4.0277 -1.8442
N -0.4555 -0.9933 1.1972
O 1.8562 0.5276 -0.5138
H -0.2901 1.0934 1.6606
H -1.5113 -2.4688 2.2236
H -1.6053 0.6351 0.5699
O -0.2807 0.0065 -1.8130
C 0.1924 -1.3020 -2.1686
H -1.6915 -0.8485 2.9232
C -1.6055 -1.4116 1.9814
H -0.2491 -1.5355 -3.1315
C 0.7720 -1.2437 1.9425
H -0.1288 -2.0212 -1.4198
O -0.0199 2.2700 -0.8863
H 0.7683 -0.7179 2.9097
H 0.4401 2.5921 -2.8847
P 0.4177 0.7785 -0.6179
C -0.5723 0.4148 0.8415
H 1.6307 -0.9101 1.3662
C 0.6678 3.0082 -1.9055
H 1.7403 2.9780 -1.7288
H -2.5183 -1.2684 1.4062
H 0.8621 -2.3118 2.1318
H 1.2769 -1.2992 -2.2396

Harmonic vibrations (cm^-1): 54, 64, 78, 89, 105, 121, 125, 206, 236, 252, 262, 275, 302, 349, 398, 405, 448, 485, 558, 750, 822, 853, 879, 903, 1069, 1073, 1089, 1109, 1126, 1156, 1190, 1193, 1198, 1214, 1216, 1278, 1305, 1307, 1355, 1446, 1456, 1478, 1480, 1483, 1496, 1503, 1504, 1508, 1513, 1518, 1522, 1524, 2946, 2949, 2960, 3056, 3060, 3079, 3088, 3091, 3127, 3139, 3149, 3149, 3165, 3168
Zero-point energy: 127.9 kcal/mol
Entropy at 298.15 K (vibrations below 60 cm^-1 counted as 60): 478.8 J/(mol K)
Rotational constants (GHz): 1.813, 0.773, 0.703

**CCO[C@H]1C[C@H](S)C[C@@H]([C@H](CC(N)=O)c2ccno2)C1, C14H22N2O3S**

42
CCO[C@H]1C[C@H](S)C[C@@H]([C@H](CC(N)=O)c2ccno2)C1
H 1.8272 -1.5379 0.9720
H 1.4444 2.1113 -0.1095
N 1.7051 1.3505 4.0291
H -1.1845 -1.1483 2.2380
C -2.3766 -1.0164 0.4671
H 0.9858 0.0551 -1.2854
H -2.8078 -0.4575 -3.6781
H 2.3049 -0.9821 3.2702
C 0.1932 -0.5612 -0.8627
H -0.4200 0.3323 -5.4109
C 1.3121 -0.7527 2.8866
H -3.1021 -1.7546 0.8054
C -1.3714 -0.1704 -5.2501
C 0.0589 -0.3607 0.6486
H -3.1879 -0.8467 -1.5254
O -0.8624 -0.5095 -2.9654
H -0.2494 0.6689 0.8510
C 1.4025 -0.6020 1.3505
O 3.6012 0.3603 1.5816
C -1.1026 -0.2560 -1.5914
C -2.2424 -1.1138 -1.0510
H 0.4589 -1.6048 -1.0638
O -0.4289 0.7261 3.6326
H -1.9735 1.0999 -3.6117
H -1.2388 -1.2313 -5.4530
C 2.3705 0.4973 1.0438
C 2.2865 1.6948 0.4104
N 4.3607 1.4985 1.2994
H -2.0262 -2.1534 -1.3144
H 2.6784 1.2198 3.8207
C -1.0468 -1.2763 1.1666
H 1.3961 2.2437 4.3683
C 0.7669 0.4980 3.5471
H 3.9403 3.2239 0.2689
H -2.1020 0.2286 -5.9524
S -3.0592 0.6315 0.8914
C 3.5677 2.2713 0.6065
H -1.3509 0.8045 -1.4598
H 0.6539 -1.5797 3.1370
C -1.8419 0.0337 -3.8304
H -0.7647 -2.3204 0.9830
H -2.5750 0.6855 2.1398

Harmonic vibrations (cm^-1): 31, 40, 43, 54, 58, 65, 82, 83, 108, 141, 151, 199, 219, 223, 230, 249, 254, 279, 305, 320, 359, 361, 387, 431, 459, 471, 499, 527, 543, 550, 615, 632, 637, 676, 705, 730, 789, 815, 824, 848, 874, 886, 896, 914, 916, 922, 934, 935, 946, 961, 974, 991, 1028, 1055, 1059, 1071, 1095, 1116, 1123, 1136, 1139, 1162, 1172, 1179, 1188, 1192, 1205, 1228, 1239, 1250, 1280, 1290, 1302, 1305, 1311, 1330, 1341, 1357, 1369, 1379, 1389, 1397, 1406, 1410, 1418, 1422, 1443, 1485, 1488, 1492, 1506, 1508, 1512, 1519, 1534, 1631, 1635, 1751, 2685, 2989, 2993, 2998, 3018, 3019, 3026, 3032, 3049, 3049, 3073, 3082, 3085, 3100, 3114, 3129, 3135, 3143, 3251, 3285, 3588, 3724
Zero-point energy: 222.4 kcal/mol
Entropy at 298.15 K (vibrations below 60 cm^-1 counted as 60): 627.0 J/(mol K)
Rotational constants (GHz): 0.425, 0.205, 0.156

**CCO[C@H]1C[C@H](S)C[C@@H]([C@@H](CC(N)=O)c2ccno2)C1, C14H22N2O3S**

42
CCO[C@H]1C[C@H](S)C[C@@H]([C@@H](CC(N)=O)c2ccno2)C1
H 0.3105 -1.1348 1.0359
H 1.5711 -0.6177 -0.0880
C 1.7365 -3.1394 -1.3955
C 2.1510 -4.5802 -1.2239
H 1.7174 -2.8637 -2.4561
H 0.0522 1.0409 -1.0778
H -2.1615 1.5109 0.0297
C -0.2388 0.8285 4.3947
H 0.5137 4.4636 -2.5508
N -1.2347 1.6206 4.0975
C 0.1840 3.1191 0.5041
C 0.4893 1.6749 0.9019
H -0.1937 0.4059 5.3843
O 0.4413 -2.9850 -0.8458
H 2.4498 -2.4772 -0.8948
O -1.0163 2.0003 2.7733
H -1.7968 -2.2415 0.1292
H -1.9804 -2.4576 -1.6080
C 0.6557 0.6590 3.3073
H -3.3404 -0.5546 -0.6654
H 3.1444 -4.7381 -1.6411
C -0.0816 -1.6757 -0.9928
N 0.1231 4.2347 -1.6551
S -2.2080 0.3458 -2.5568
H -1.8809 0.1550 1.1074
C 0.8476 3.4497 -0.8192
O 1.9664 3.0598 -1.0967
C 0.1117 1.4172 2.3210
H -2.9058 -0.5993 -3.1960
H 1.4502 -5.2398 -1.7319
C -1.6687 0.5403 0.1061
H 0.1540 -1.3038 -1.9976
H -0.8313 4.4672 -1.4625
C -1.5877 -1.7865 -0.8441
H 2.1706 -4.8458 -0.1688
C -2.2846 -0.4309 -0.8994
C 0.4913 -0.7141 0.0417
C -0.1561 0.6644 -0.0709
H 1.5570 0.0762 3.2641
H 0.5978 3.8021 1.2482
H -0.8897 3.3016 0.4674
H 1.5704 1.5479 0.8252

Harmonic vibrations (cm^-1): 14, 24, 36, 47, 48, 58, 70, 80, 97, 118, 136, 168, 179, 199, 213, 226, 248, 258, 276, 305, 328, 343, 361, 397, 450, 475, 507, 533, 541, 560, 597, 634, 639, 664, 694, 720, 774, 809, 823, 855, 863, 886, 891, 896, 911, 921, 924, 935, 946, 958, 970, 998, 1044, 1049, 1067, 1071, 1082, 1105, 1115, 1136, 1144, 1153, 1164, 1174, 1188, 1200, 1221, 1230, 1250, 1268, 1283, 1287, 1303, 1305, 1316, 1328, 1341, 1354, 1361, 1384, 1393, 1395, 1405, 1411, 1417, 1430, 1446, 1474, 1482, 1485, 1492, 1504, 1509, 1518, 1534, 1630, 1637, 1763, 2705, 2991, 2998, 3019, 3025, 3028, 3030, 3035, 3049, 3056, 3071, 3080, 3082, 3084, 3092, 3108, 3129, 3135, 3251, 3281, 3608, 3750
Zero-point energy: 221.7 kcal/mol
Entropy at 298.15 K (vibrations below 60 cm^-1 counted as 60): 641.7 J/(mol K)
Rotational constants (GHz): 0.319, 0.218, 0.179